**Calculated bonds broken and formed (gas phase, 298.15 K, bond dissociation enthalpies in kJ/mol, machine-learned potential, ±2 kJ/mol)**

CC(C)(C)c1cscc1C#N + ClCl → CC(C)(Cl)c1cscc1C#N + CCl: ΔH -90.3 kJ/mol
  broken: C-C in CC(C)(C)c1cscc1C#N 327.2, Cl-Cl in ClCl 242.0
  formed: C-Cl in CC(C)(Cl)c1cscc1C#N 309.8, C-Cl in CCl 349.7

CC(=O)Nc1cccc(NC(=O)C[N+](=O)[O-])c1 + O → CC(=O)O + Nc1cccc(NC(=O)C[N+](=O)[O-])c1: ΔH 5.2 kJ/mol
  broken: C-N in CC(=O)Nc1cccc(NC(=O)C[N+](=O)[O-])c1 351.6, O-H in O 496.4
  formed: C-O in CC(=O)O 457.5, N-H in Nc1cccc(NC(=O)C[N+](=O)[O-])c1 385.3

O=C(CC(F)(F)F)NCCO + [H][H] → FC(F)F + CC(=O)NCCO: ΔH -26.8 kJ/mol
  broken: C-C in O=C(CC(F)(F)F)NCCO 396.4, H-H in [H][H] 435.4
  formed: C-H in FC(F)F 446.1, C-H in CC(=O)NCCO 412.5